## Geometry (calculated, isolated molecules, Å, at the energy minimum)

23
C10H9NO3
O -4.48 1.24 -1.75
C 1.27 -1.24 -0.67
H -1.27 2.63 -0.11
C 2.93 -0.64 2.70
H 2.61 -0.49 3.73
C 2.14 -1.24 0.35
C 1.96 -0.50 1.62
C -0.03 0.87 -0.32
C -1.21 1.60 -0.45
H -1.04 -2.03 -1.74
H 0.95 -0.22 1.88
H 0.84 1.34 0.10
H 3.04 -1.83 0.27
H 3.78 -1.30 2.57
H 1.48 -1.89 -1.51
H -3.15 -0.73 -1.97
O -3.57 2.90 -0.70
C 0.03 -0.45 -0.77
C -2.27 -0.30 -1.51
O 2.94 0.53 1.89
C -1.09 -1.02 -1.38
C -2.31 1.00 -1.03
N -3.55 1.77 -1.17
SMILES: O=[N+]([O-])c1ccc(/C=C\[C@H]2CO2)cc1

28
C11H13FO3
H -0.49 2.20 -1.71
H 1.82 -0.26 2.81
C 0.25 0.00 0.54
C -0.93 -0.14 -0.41
H -0.56 -1.53 4.23
H 0.42 -1.70 -4.62
C 0.45 0.09 4.44
O -1.22 -0.52 2.34
C -0.23 -1.04 -2.66
C -0.49 0.05 -1.84
H 0.78 0.95 0.38
H -0.41 -2.04 -2.28
H -1.82 -1.47 0.63
C -0.13 -0.11 2.00
H 0.98 -0.79 0.33
C 0.18 1.54 -3.63
H 1.23 0.42 5.13
C -0.28 1.34 -2.34
C 0.91 0.30 3.01
C 0.42 0.43 -4.42
C 0.22 -0.86 -3.96
O 0.22 -1.28 4.72
H 1.16 1.36 2.84
F 0.86 0.61 -5.68
O -1.53 -1.41 -0.28
H -0.45 0.68 4.63
H -1.66 0.64 -0.17
H 0.33 2.53 -4.03
SMILES: O=C(CCO)C[C@H](O)c1ccc(F)cc1

23
C9H11NO2
O -1.61 -2.98 0.33
H 2.56 3.99 0.70
C 0.61 -0.17 0.43
C 1.67 2.04 0.63
C 0.98 2.81 -1.86
C -0.30 -2.50 0.57
H -2.59 -1.20 0.77
H 0.98 -0.36 1.43
N 1.67 3.68 -1.12
H -3.55 -2.70 0.83
H 0.72 3.14 -2.86
O -0.65 -1.11 -1.35
C -0.10 -1.17 -0.11
H 0.04 0.90 -2.10
H -1.24 -1.88 -1.42
H -2.40 -2.32 2.14
C 0.95 1.13 -0.15
C 2.00 3.28 0.11
H 0.36 -3.24 0.13
H -0.09 -2.41 1.64
H 1.97 1.78 1.64
C 0.60 1.54 -1.44
C -2.59 -2.25 1.06
SMILES: COC/C(O)=C/c1ccncc1